Bond dissociation enthalpy by substituent, computed (isolated molecules, 298.15 K, machine-learned potential, ±2 kJ/mol)

substituent	molecule	product	bond dissociation enthalpy (kJ/mol)
vinyl	C=CCNC(=O)c1cccc(-c2ccccc2)c1	[CH2]C=C + [NH]C(=O)c1cccc(-c2ccccc2)c1	333.1
ethynyl	C#CCNC(=O)c1cccc(-c2ccccc2)c1	C#C[CH2] + [NH]C(=O)c1cccc(-c2ccccc2)c1	339.6
cyano	N#CCNC(=O)c1cccc(-c2ccccc2)c1	[CH2]C#N + [NH]C(=O)c1cccc(-c2ccccc2)c1	349.8
formyl	O=CCNC(=O)c1cccc(-c2ccccc2)c1	[CH2]C=O + [NH]C(=O)c1cccc(-c2ccccc2)c1	370.0
mercapto	O=C(NCS)c1cccc(-c2ccccc2)c1	[NH]C(=O)c1cccc(-c2ccccc2)c1 + [CH2]S	373.4
amino	NCNC(=O)c1cccc(-c2ccccc2)c1	[CH2]N + [NH]C(=O)c1cccc(-c2ccccc2)c1	380.9
H	CNC(=O)c1cccc(-c2ccccc2)c1	[CH3] + [NH]C(=O)c1cccc(-c2ccccc2)c1	390.0
chloro	O=C(NCCl)c1cccc(-c2ccccc2)c1	[NH]C(=O)c1cccc(-c2ccccc2)c1 + [CH2]Cl	390.1
bromo	O=C(NCBr)c1cccc(-c2ccccc2)c1	[NH]C(=O)c1cccc(-c2ccccc2)c1 + [CH2]Br	395.4
methoxy	COCNC(=O)c1cccc(-c2ccccc2)c1	[CH2]OC + [NH]C(=O)c1cccc(-c2ccccc2)c1	396.1
hydroxymethyl	O=C(NCCO)c1cccc(-c2ccccc2)c1	[NH]C(=O)c1cccc(-c2ccccc2)c1 + [CH2]CO	404.9
hydroxy	O=C(NCO)c1cccc(-c2ccccc2)c1	[NH]C(=O)c1cccc(-c2ccccc2)c1 + [CH2]O	405.5

substituent	molecule	product	bond dissociation enthalpy (kJ/mol)
tert-butyl	CC(=O)Oc1ccnc(C(C)(C)C)n1	CC(=O)Oc1c[c]nc(C(C)(C)C)n1 + [H]	446.9
phenyl	CC(=O)Oc1ccnc(-c2ccccc2)n1	CC(=O)Oc1c[c]nc(-c2ccccc2)n1 + [H]	448.8
aminomethyl	CC(=O)Oc1ccnc(CN)n1	CC(=O)Oc1c[c]nc(CN)n1 + [H]	449.0
cyclopropyl	CC(=O)Oc1ccnc(C2CC2)n1	CC(=O)Oc1c[c]nc(C2CC2)n1 + [H]	449.0
vinyl	C=Cc1nccc(OC(C)=O)n1	C=Cc1n[c]cc(OC(C)=O)n1 + [H]	449.9
acetyl	CC(=O)Oc1ccnc(C(C)=O)n1	CC(=O)Oc1c[c]nc(C(C)=O)n1 + [H]	451.5
methoxy	COc1nccc(OC(C)=O)n1	COc1n[c]cc(OC(C)=O)n1 + [H]	451.6
formyl	CC(=O)Oc1ccnc(C=O)n1	CC(=O)Oc1c[c]nc(C=O)n1 + [H]	453.6
trifluoromethyl	CC(=O)Oc1ccnc(C(F)(F)F)n1	CC(=O)Oc1c[c]nc(C(F)(F)F)n1 + [H]	456.1
carboxy	CC(=O)Oc1ccnc(C(=O)O)n1	CC(=O)Oc1c[c]nc(C(=O)O)n1 + [H]	456.3
fluoro	CC(=O)Oc1ccnc(F)n1	CC(=O)Oc1c[c]nc(F)n1 + [H]	456.8
methylsulfonyl	CC(=O)Oc1ccnc(S(C)(=O)=O)n1	CC(=O)Oc1c[c]nc(S(C)(=O)=O)n1 + [H]	457.2